## Conformers, computed (gas phase, atoms numbered as in the SMILES, hydrogens last, ±0.4 kJ/mol)

### O=[N+]([O-])[C@@H]1O[C@H]1C1CC1

conformer  shape                               energy above the lowest (kJ/mol)
1          O1-N2-C4-O5 27°; O5-C6-C7-C8 -47°   0.00
2          O1-N2-C4-O5 29°; O5-C6-C7-C8 -170°  1.51
3          O1-N2-C4-O5 26°; O5-C6-C7-C8 132°   4.50

### OC[C@@H]1CCC[C@@H](N(O)CSc2cccs2)c2nnccc21

conformer  shape                                                                                                                            energy above the lowest (kJ/mol)
1          H23-O1-C2-C3 171°; O1-C2-C3-C4 -175°; C6-C7-N8-O9 -55°; C7-N8-O9-H34 -67°; C7-N8-C10-S11 60°                                     0.00
2          H23-O1-C2-C3 -89°; O1-C2-C3-C4 -177°; C6-C7-N8-O9 63°; C7-N8-O9-H34 61°; C7-N8-C10-S11 53°; hydrogen bond O9-H···N18 1.98 Å      0.28
3          H23-O1-C2-C3 62°; O1-C2-C3-C4 -178°; C6-C7-N8-O9 -60°; C7-N8-O9-H34 124°; C7-N8-C10-S11 61°                                      0.64
4          H23-O1-C2-C3 -75°; O1-C2-C3-C4 -171°; C6-C7-N8-O9 -179°; C7-N8-O9-H34 -89°; C7-N8-C10-S11 -44°; hydrogen bond O9-H···N18 2.10 Å  3.19
5          H23-O1-C2-C3 88°; O1-C2-C3-C4 64°; C6-C7-N8-O9 65°; C7-N8-O9-H34 61°; C7-N8-C10-S11 81°; hydrogen bond O9-H···N18 1.92 Å         11.00

### OC[C@@H]1CCC[C@H](N(O)CSc2cccs2)c2nnccc21

conformer  shape                                                                                                                         energy above the lowest (kJ/mol)
1          H23-O1-C2-C3 62°; O1-C2-C3-C4 -176°; C6-C7-N8-O9 -56°; C7-N8-O9-H34 -78°; C7-N8-C10-S11 64°; hydrogen bond O9-H···N18 1.98 Å  0.00
2          H23-O1-C2-C3 85°; O1-C2-C3-C4 -58°; C6-C7-N8-O9 55°; C7-N8-O9-H34 70°; C7-N8-C10-S11 -62°                                     1.33
3          H23-O1-C2-C3 179°; O1-C2-C3-C4 -56°; C6-C7-N8-O9 58°; C7-N8-O9-H34 -109°; C7-N8-C10-S11 95°                                   4.91
4          H23-O1-C2-C3 70°; O1-C2-C3-C4 -63°; C6-C7-N8-O9 -56°; C7-N8-O9-H34 -81°; C7-N8-C10-S11 68°; hydrogen bond O9-H···N18 2.01 Å   6.33
5          H23-O1-C2-C3 73°; O1-C2-C3-C4 -70°; C6-C7-N8-O9 -44°; C7-N8-O9-H34 -83°; C7-N8-C10-S11 -59°; hydrogen bond O9-H···N18 2.10 Å  9.72

### CS(=O)(=O)[C@@H]1CCCN(C#N)S[C@@H]1/N=C\c1cccnn1

conformer  shape                                                           energy above the lowest (kJ/mol)
1          C1-S2-C5-C6 51°; S12-C13-N14-C15 59°; N14-C15-C16-C17 -145°     0.00
2          C1-S2-C5-C6 52°; S12-C13-N14-C15 71°; N14-C15-C16-C17 175°      3.73
3          C1-S2-C5-C6 177°; S12-C13-N14-C15 77°; N14-C15-C16-C17 -134°    9.51
4          C1-S2-C5-C6 -164°; S12-C13-N14-C15 118°; N14-C15-C16-C17 -175°  9.55

### CS(=O)(=O)[C@@H]1CCCN(C#N)S[C@H]1/N=C/c1cccnn1

conformer  shape                                                           energy above the lowest (kJ/mol)
1          C1-S2-C5-C6 -172°; S12-C13-N14-C15 -98°; N14-C15-C16-C17 -14°   0.00
2          C1-S2-C5-C6 66°; S12-C13-N14-C15 -116°; N14-C15-C16-C17 -11°    0.67
3          C1-S2-C5-C6 -151°; S12-C13-N14-C15 -111°; N14-C15-C16-C17 -16°  2.91
4          C1-S2-C5-C6 -151°; S12-C13-N14-C15 -108°; N14-C15-C16-C17 -2°   4.76
5          C1-S2-C5-C6 71°; S12-C13-N14-C15 -116°; N14-C15-C16-C17 -14°    8.29

### C=CCC1=C[C@@H]1NC(C)=O

conformer  shape                                                                      energy above the lowest (kJ/mol)
1          C1-C2-C3-C4 118°; C2-C3-C4-C5 -132°; C5-C6-N7-C8 -120°; C6-N7-C8-C9 -178°  0.00
2          C1-C2-C3-C4 -122°; C2-C3-C4-C5 2°; C5-C6-N7-C8 -116°; C6-N7-C8-C9 -177°    2.40
3          C1-C2-C3-C4 121°; C2-C3-C4-C5 -2°; C5-C6-N7-C8 -118°; C6-N7-C8-C9 -177°    2.47
4          C1-C2-C3-C4 -120°; C2-C3-C4-C5 127°; C5-C6-N7-C8 150°; C6-N7-C8-C9 -180°   7.12